# Bond dissociation enthalpies (computed, gas phase, 298.15 K, some bonds left out, ±0.02 eV)

## CC(C)C(N)C(=O)OCCO

{"bond": "C-C", "radicals_formed": "methyl radical ([CH3]) + C[CH]C(N)C(=O)OCCO", "bond_dissociation_enthalpy_ev": 3.875}
{"bond": "C-C", "radicals_formed": "isopropyl radical (C[CH]C) + N[CH]C(=O)OCCO", "bond_dissociation_enthalpy_ev": 2.987}
{"bond": "C-N", "radicals_formed": "CC(C)[CH]C(=O)OCCO + amino radical ([NH2])", "bond_dissociation_enthalpy_ev": 3.536}
{"bond": "C-C", "radicals_formed": "CC(C)[CH]N + O=[C]OCCO", "bond_dissociation_enthalpy_ev": 3.769}
{"bond": "C-O", "radicals_formed": "CC(C)C(N)[C]=O + [O]CCO", "bond_dissociation_enthalpy_ev": 4.302}
{"bond": "C-C", "radicals_formed": "[CH2]OC(=O)C(N)C(C)C + [CH2]O", "bond_dissociation_enthalpy_ev": 3.780}
{"bond": "C-O", "radicals_formed": "[CH2]COC(=O)C(N)C(C)C + hydroxyl radical ([OH])", "bond_dissociation_enthalpy_ev": 4.135}
{"bond": "C-H", "radicals_formed": "[CH2]C(C)C(N)C(=O)OCCO + hydrogen atom ([H])", "bond_dissociation_enthalpy_ev": 4.452}
{"bond": "C-H", "radicals_formed": "C[C](C)C(N)C(=O)OCCO + hydrogen atom ([H])", "bond_dissociation_enthalpy_ev": 4.178}
{"bond": "C-H", "radicals_formed": "CC(C)[C](N)C(=O)OCCO + hydrogen atom ([H])", "bond_dissociation_enthalpy_ev": 3.406}
{"bond": "N-H", "radicals_formed": "CC(C)C([NH])C(=O)OCCO + hydrogen atom ([H])", "bond_dissociation_enthalpy_ev": 4.430}
{"bond": "C-H", "radicals_formed": "CC(C)C(N)C(=O)O[CH]CO + hydrogen atom ([H])", "bond_dissociation_enthalpy_ev": 4.312}
{"bond": "C-H", "radicals_formed": "CC(C)C(N)C(=O)OC[CH]O + hydrogen atom ([H])", "bond_dissociation_enthalpy_ev": 3.949}
{"bond": "O-H", "radicals_formed": "CC(C)C(N)C(=O)OCC[O] + hydrogen atom ([H])", "bond_dissociation_enthalpy_ev": 4.627}

## C=CCCC(Cl)SC

{"bond": "C-C", "radicals_formed": "vinyl radical ([CH]=C) + [CH2]CC(Cl)SC", "bond_dissociation_enthalpy_ev": 4.389}
{"bond": "C-C", "radicals_formed": "allyl radical ([CH2]C=C) + [CH2]C(Cl)SC", "bond_dissociation_enthalpy_ev": 3.285}
{"bond": "C-C", "radicals_formed": "[CH2]CC=C + CS[CH]Cl", "bond_dissociation_enthalpy_ev": 3.658}
{"bond": "C-Cl", "radicals_formed": "C=CCC[CH]SC + chlorine atom ([Cl])", "bond_dissociation_enthalpy_ev": 3.412}
{"bond": "C-S", "radicals_formed": "C=CCC[CH]Cl + C[S]", "bond_dissociation_enthalpy_ev": 3.091}
{"bond": "C-S", "radicals_formed": "C=CCCC([S])Cl + methyl radical ([CH3])", "bond_dissociation_enthalpy_ev": 3.246}
{"bond": "C-H", "radicals_formed": "[CH]=CCCC(Cl)SC + hydrogen atom ([H])", "bond_dissociation_enthalpy_ev": 4.839}
{"bond": "C-H", "radicals_formed": "C=[C]CCC(Cl)SC + hydrogen atom ([H])", "bond_dissociation_enthalpy_ev": 4.677}
{"bond": "C-H", "radicals_formed": "C=C[CH]CC(Cl)SC + hydrogen atom ([H])", "bond_dissociation_enthalpy_ev": 3.752}
{"bond": "C-H", "radicals_formed": "C=CC[CH]C(Cl)SC + hydrogen atom ([H])", "bond_dissociation_enthalpy_ev": 4.283}
{"bond": "C-H", "radicals_formed": "C=CCC[C](Cl)SC + hydrogen atom ([H])", "bond_dissociation_enthalpy_ev": 4.000}
{"bond": "C-H", "radicals_formed": "[CH2]SC(Cl)CCC=C + hydrogen atom ([H])", "bond_dissociation_enthalpy_ev": 4.129}

## C=Cc1cccc(C(=O)NCC(C)=O)c1

{"bond": "C-C", "radicals_formed": "vinyl radical ([CH]=C) + CC(=O)CNC(=O)c1c[c]ccc1", "bond_dissociation_enthalpy_ev": 5.031}
{"bond": "C-C", "radicals_formed": "C=Cc1c[c]ccc1 + CC(=O)CN[C]=O", "bond_dissociation_enthalpy_ev": 4.427}
{"bond": "C-N", "radicals_formed": "C=Cc1cccc([C]=O)c1 + CC(=O)C[NH]", "bond_dissociation_enthalpy_ev": 4.236}
{"bond": "C-N", "radicals_formed": "C=Cc1cccc(C([NH])=O)c1 + [CH2]C(C)=O", "bond_dissociation_enthalpy_ev": 3.923}
{"bond": "C-C", "radicals_formed": "[CH2]NC(=O)c1cccc(C=C)c1 + acetyl radical (C[C]=O)", "bond_dissociation_enthalpy_ev": 3.399}
{"bond": "C-C", "radicals_formed": "C=Cc1cccc(C(=O)NC[C]=O)c1 + methyl radical ([CH3])", "bond_dissociation_enthalpy_ev": 3.808}
{"bond": "C-H", "radicals_formed": "[CH]=Cc1cccc(C(=O)NCC(C)=O)c1 + hydrogen atom ([H])", "bond_dissociation_enthalpy_ev": 4.809}
{"bond": "C-H", "radicals_formed": "C=[C]c1cccc(C(=O)NCC(C)=O)c1 + hydrogen atom ([H])", "bond_dissociation_enthalpy_ev": 4.489}
{"bond": "C-H", "radicals_formed": "C=Cc1[c]ccc(C(=O)NCC(C)=O)c1 + hydrogen atom ([H])", "bond_dissociation_enthalpy_ev": 4.873}
{"bond": "C-H", "radicals_formed": "C=Cc1c[c]cc(C(=O)NCC(C)=O)c1 + hydrogen atom ([H])", "bond_dissociation_enthalpy_ev": 4.894}
{"bond": "C-H", "radicals_formed": "C=Cc1cc[c]c(C(=O)NCC(C)=O)c1 + hydrogen atom ([H])", "bond_dissociation_enthalpy_ev": 4.836}
{"bond": "N-H", "radicals_formed": "C=Cc1cccc(C(=O)[N]CC(C)=O)c1 + hydrogen atom ([H])", "bond_dissociation_enthalpy_ev": 4.696}
{"bond": "C-H", "radicals_formed": "C=Cc1cccc(C(=O)N[CH]C(C)=O)c1 + hydrogen atom ([H])", "bond_dissociation_enthalpy_ev": 3.517}
{"bond": "C-H", "radicals_formed": "[CH2]C(=O)CNC(=O)c1cccc(C=C)c1 + hydrogen atom ([H])", "bond_dissociation_enthalpy_ev": 4.174}
{"bond": "C-H", "radicals_formed": "C=Cc1[c]c(C(=O)NCC(C)=O)ccc1 + hydrogen atom ([H])", "bond_dissociation_enthalpy_ev": 4.799}

## O=C(NCCO)c1cccc(F)c1

{"bond": "C-N", "radicals_formed": "O=[C]c1cccc(F)c1 + [NH]CCO", "bond_dissociation_enthalpy_ev": 4.190}
{"bond": "C-N", "radicals_formed": "[NH]C(=O)c1cccc(F)c1 + [CH2]CO", "bond_dissociation_enthalpy_ev": 4.192}
{"bond": "C-C", "radicals_formed": "[CH2]NC(=O)c1cccc(F)c1 + [CH2]O", "bond_dissociation_enthalpy_ev": 3.544}
{"bond": "C-O", "radicals_formed": "[CH2]CNC(=O)c1cccc(F)c1 + hydroxyl radical ([OH])", "bond_dissociation_enthalpy_ev": 4.185}
{"bond": "C-C", "radicals_formed": "O=[C]NCCO + Fc1c[c]ccc1", "bond_dissociation_enthalpy_ev": 4.404}
{"bond": "C-F", "radicals_formed": "O=C(NCCO)c1c[c]ccc1 + fluorine atom ([F])", "bond_dissociation_enthalpy_ev": 5.473}
{"bond": "N-H", "radicals_formed": "O=C([N]CCO)c1cccc(F)c1 + hydrogen atom ([H])", "bond_dissociation_enthalpy_ev": 4.590}
{"bond": "C-H", "radicals_formed": "O=C(N[CH]CO)c1cccc(F)c1 + hydrogen atom ([H])", "bond_dissociation_enthalpy_ev": 4.034}
{"bond": "C-H", "radicals_formed": "O=C(NC[CH]O)c1cccc(F)c1 + hydrogen atom ([H])", "bond_dissociation_enthalpy_ev": 4.003}
{"bond": "O-H", "radicals_formed": "[O]CCNC(=O)c1cccc(F)c1 + hydrogen atom ([H])", "bond_dissociation_enthalpy_ev": 4.583}
{"bond": "C-H", "radicals_formed": "O=C(NCCO)c1[c]ccc(F)c1 + hydrogen atom ([H])", "bond_dissociation_enthalpy_ev": 4.843}
{"bond": "C-H", "radicals_formed": "O=C(NCCO)c1c[c]cc(F)c1 + hydrogen atom ([H])", "bond_dissociation_enthalpy_ev": 4.913}
{"bond": "C-H", "radicals_formed": "O=C(NCCO)c1cc[c]c(F)c1 + hydrogen atom ([H])", "bond_dissociation_enthalpy_ev": 5.009}
{"bond": "C-H", "radicals_formed": "O=C(NCCO)c1[c]c(F)ccc1 + hydrogen atom ([H])", "bond_dissociation_enthalpy_ev": 4.917}

## [SiH3]C1C=CC1

{"bond": "C-Si", "radicals_formed": "[SiH3] + [CH]1C=CC1", "bond_dissociation_enthalpy_ev": 3.313}
{"bond": "Si-H", "radicals_formed": "[SiH2]C1C=CC1 + hydrogen atom ([H])", "bond_dissociation_enthalpy_ev": 4.001}
{"bond": "C-H", "radicals_formed": "[SiH3][C]1C=CC1 + hydrogen atom ([H])", "bond_dissociation_enthalpy_ev": 3.785}
{"bond": "C-H", "radicals_formed": "[SiH3]C1[C]=CC1 + hydrogen atom ([H])", "bond_dissociation_enthalpy_ev": 4.838}
{"bond": "C-H", "radicals_formed": "[SiH3]C1C=[C]C1 + hydrogen atom ([H])", "bond_dissociation_enthalpy_ev": 4.834}
{"bond": "C-H", "radicals_formed": "[SiH3]C1[CH]C=C1 + hydrogen atom ([H])", "bond_dissociation_enthalpy_ev": 3.915}